Computed reaction enthalpies from bond strengths (gas phase, 298.15 K, bond dissociation enthalpies in kJ/mol, machine-learned potential, ±2 kJ/mol):

C=CC1CCCC(C(C)C)C1 + hydrogen sulfide (S) → CC(C)C1CCCC(S)C1 + ethylene (C=C)
Broken: C-C in C=CC1CCCC(C(C)C)C1 417.5, S-H in hydrogen sulfide (S) 380.5
Formed: C-S in CC(C)C1CCCC(S)C1 313.8, C-H in ethylene (C=C) 462.1
ΔH = 798.0 - 775.9 = 22.1 kJ/mol

OCC=CCF + bromine (BrBr) → OCBr + FCC=CBr
Broken: C-C in OCC=CCF 410.6, Br-Br in bromine (BrBr) 192.5
Formed: C-Br in OCBr 287.5, C-Br in FCC=CBr 335.4
ΔH = 603.1 - 622.9 = -19.8 kJ/mol